Conformers, computed (gas phase, atoms numbered as in the SMILES, hydrogens last, ±0.1 kcal/mol)

**CN(C)[C@@H]1CCC[C@@H](Br)N1**

| conformer | shape | ΔE (kcal/mol) |
| --- | --- | --- |
| 1 | C1-N2-C4-C5 -76°; N2 on C4 equatorial; Br9 on C8 axial | 0.00 |
| 2 | C1-N2-C4-C5 -169°; N2 on C4 equatorial; Br9 on C8 axial | 3.54 |
| 3 | C1-N2-C4-C5 -46°; N2 on C4 equatorial; Br9 on C8 axial | 7.05 |
| 4 | C1-N2-C4-C5 -177°; N2 on C4 axial; Br9 on C8 equatorial | 7.42 |
| 5 | C1-N2-C4-C5 -167°; N2 on C4 equatorial; Br9 on C8 axial | 7.94 |

**CN(C)[C@@H]1CCC[C@H](Br)N1**

| conformer | shape | ΔE (kcal/mol) |
| --- | --- | --- |
| 1 | C1-N2-C4-C5 -74°; N2 on C4 equatorial; Br9 on C8 equatorial | 0.00 |
| 2 | C1-N2-C4-C5 48° | 0.47 |
| 3 | C1-N2-C4-C5 -50°; N2 on C4 equatorial; Br9 on C8 equatorial | 1.08 |
| 4 | C1-N2-C4-C5 -167°; N2 on C4 equatorial; Br9 on C8 equatorial | 1.44 |
| 5 | C1-N2-C4-C5 176°; N2 on C4 equatorial; Br9 on C8 equatorial | 3.37 |

**CN(C)[C@@H]1CCC[C@@H](C#N)N1**

| conformer | shape | ΔE (kcal/mol) |
| --- | --- | --- |
| 1 | C1-N2-C4-C5 51°; N2 on C4 equatorial; C9 on C8 axial | 0.00 |
| 2 | C1-N2-C4-C5 -167°; N2 on C4 equatorial; C9 on C8 axial | 0.87 |
| 3 | C1-N2-C4-C5 -48°; N2 on C4 equatorial; C9 on C8 axial | 2.41 |
| 4 | C1-N2-C4-C5 -58°; N2 on C4 equatorial; C9 on C8 axial | 3.51 |
| 5 | C1-N2-C4-C5 -54° | 6.20 |

**CN(C)[C@@H]1CCC[C@H](C#N)N1**

| conformer | shape | ΔE (kcal/mol) |
| --- | --- | --- |
| 1 | C1-N2-C4-C5 52°; N2 on C4 equatorial; C9 on C8 equatorial | 0.00 |
| 2 | C1-N2-C4-C5 66°; N2 on C4 equatorial; C9 on C8 equatorial | 0.71 |
| 3 | C1-N2-C4-C5 -172°; N2 on C4 equatorial; C9 on C8 equatorial | 0.91 |
| 4 | C1-N2-C4-C5 178°; N2 on C4 equatorial; C9 on C8 equatorial | 3.37 |
| 5 | C1-N2-C4-C5 -72°; N2 on C4 equatorial; C9 on C8 equatorial | 4.87 |

**CN(C)[C@@H]1CCC[C@@H](C(=O)O)N1**

| conformer | shape | ΔE (kcal/mol) |
| --- | --- | --- |
| 1 | C1-N2-C4-C5 -52°; C7-C8-C9-O10 96°; C8-C9-O11-H27 176°; N2 on C4 axial; C9 on C8 equatorial | 0.00 |
| 2 | C1-N2-C4-C5 -55°; C7-C8-C9-O10 -40°; C8-C9-O11-H27 -3°; hydrogen bond O11-H···N12 1.89 Å | 2.47 |
| 3 | C1-N2-C4-C5 -161°; C7-C8-C9-O10 -39°; C8-C9-O11-H27 -3°; hydrogen bond O11-H···N12 1.89 Å | 3.12 |
| 4 | C1-N2-C4-C5 -52°; C7-C8-C9-O10 -30°; C8-C9-O11-H27 -5°; hydrogen bond O11-H···N12 1.98 Å | 3.52 |

**CN(C)[C@@H]1CCC[C@H](C(C)(C)C)N1**

| conformer | shape | ΔE (kcal/mol) |
| --- | --- | --- |
| 1 | C1-N2-C4-C5 -74°; C7-C8-C9-C10 -62°; N2 on C4 equatorial; C9 on C8 equatorial | 0.00 |
| 2 | C1-N2-C4-C5 -172°; C7-C8-C9-C10 172°; N2 on C4 equatorial; C9 on C8 equatorial | 0.78 |
| 3 | C1-N2-C4-C5 67°; C7-C8-C9-C10 174°; N2 on C4 equatorial; C9 on C8 equatorial | 1.46 |
| 4 | C1-N2-C4-C5 178°; C7-C8-C9-C10 -55°; N2 on C4 equatorial; C9 on C8 equatorial | 3.20 |
| 5 | C1-N2-C4-C5 -67°; C7-C8-C9-C10 169°; N2 on C4 equatorial; C9 on C8 equatorial | 4.63 |